Conformers of CC(=O)Nc1ccc2c(c1)COCC2 (calculated, isolated molecules, atoms numbered as in the SMILES, hydrogens last, ±0.4 kJ/mol)

conformer: shape, relative energy (kJ/mol)
1: C1-C2-N4-C5 -176°; C2-N4-C5-C6 176°, 0.00
2: C1-C2-N4-C5 177°; C2-N4-C5-C6 4°, 1.58
3: C1-C2-N4-C5 3°; C2-N4-C5-C6 131°, 10.59
4: C1-C2-N4-C5 2°; C2-N4-C5-C6 -52°, 10.87